## Tautomeric equilibria, calculated (isolated molecules, 298.15 K, machine-learned potential, ±0.4 kcal/mol)

tautomer A: tautomer B, ΔH (A to B) (kcal/mol), ΔG (A to B) (kcal/mol)
OC(C=CBr)=CC(F)(F)F: O=C(C=CBr)CC(F)(F)F, -6.3, -6.7
CN(C)C1C=C(O)N(CO)C1: CN(C)C1CC(=O)N(CO)C1, -27.0, -27.6
OCCC1=C(O)CC1: O=C1CCC1CCO, -11.1, -11.3
OCCC1CC=C1O: O=C1CCC1CCO, -13.3, -13.6